## Heats of reaction, calculated (isolated molecules, 298.15 K, ±0.5 kcal/mol)

{"reaction": "CC(N)CCCO + C ⇌ CCCC(C)N + CO", "delta_h_kcal_per_mol": 7.3}